Electron affinities of radicals (calculated, gas phase, 298.15 K, ±0.02 eV)

radical	anion	electron affinity (eV)
O=CN1CCC([S])CC1	O=CN1CCC([S-])CC1	2.542